**Bond dissociation enthalpies (computed, gas phase, 298.15 K, ±2 kJ/mol)**

CC(=O)c1ccc2cc(C(F)F)cnc2c1CCO:

bond: radicals formed, bond dissociation enthalpy (kJ/mol)
C-C: [CH2]c1c(C(C)=O)ccc2cc(C(F)F)cnc12 + [CH2]O, 315
C-C: [CH3] (methyl radical) + O=[C]c1ccc2cc(C(F)F)cnc2c1CCO, 348
C-H: CC(=O)c1ccc2cc(C(F)F)cnc2c1[CH]CO + [H] (hydrogen atom), 383
C-H: CC(=O)c1ccc2cc([C](F)F)cnc2c1CCO + [H] (hydrogen atom), 386
C-H: CC(=O)c1ccc2cc(C(F)F)cnc2c1C[CH]O + [H] (hydrogen atom), 390
C-C: C[C]=O (acetyl radical) + OCCc1[c]ccc2cc(C(F)F)cnc12, 398
C-O: [CH2]Cc1c(C(C)=O)ccc2cc(C(F)F)cnc12 + [OH] (hydroxyl radical), 407
C-H: [CH2]C(=O)c1ccc2cc(C(F)F)cnc2c1CCO + [H] (hydrogen atom), 407
C-C: CC(=O)c1[c]c2ncc(C(F)F)cc2cc1 + [CH2]CO, 436
C-F: CC(=O)c1ccc2cc([CH]F)cnc2c1CCO + [F] (fluorine atom), 442
C-C: CC(=O)c1ccc2c[c]cnc2c1CCO + F[CH]F, 442
C-H: CC(=O)c1ccc2cc(C(F)F)[c]nc2c1CCO + [H] (hydrogen atom), 443
O-H: CC(=O)c1ccc2cc(C(F)F)cnc2c1CC[O] + [H] (hydrogen atom), 445
C-H: CC(=O)c1[c]cc2cc(C(F)F)cnc2c1CCO + [H] (hydrogen atom), 467
C-H: CC(=O)c1c[c]c2cc(C(F)F)cnc2c1CCO + [H] (hydrogen atom), 475
C-H: CC(=O)c1ccc2[c]c(C(F)F)cnc2c1CCO + [H] (hydrogen atom), 476

O=[N+]([O-])CN=CCBr:

C-N: O=[N+][O-] + [CH2]N=CCBr, 191
C-Br: [CH2]C=NC[N+](=O)[O-] + [Br] (bromine atom), 245
C-N: [CH2][N+](=O)[O-] + [N]=CCBr, 311
C-H: O=[N+]([O-])[CH]N=CCBr + [H] (hydrogen atom), 360
C-H: O=[N+]([O-])CN=C[CH]Br + [H] (hydrogen atom), 371
C-C: [CH]=NC[N+](=O)[O-] + [CH2]Br, 379
C-H: O=[N+]([O-])CN=[C]CBr + [H] (hydrogen atom), 419

NC1CC([N+](=O)[O-])CCC1CO:

C-N: NC1C[CH]CCC1CO + O=[N+][O-], 260
C-N: [NH2] (amino radical) + O=[N+]([O-])C1C[CH]C(CO)CC1, 371
C-C: NC1[CH]CCC([N+](=O)[O-])C1 + [CH2]O, 374
C-H: NC1CC([N+](=O)[O-])CCC1[CH]O + [H] (hydrogen atom), 391
C-H: N[C]1CC([N+](=O)[O-])CCC1CO + [H] (hydrogen atom), 391
C-H: NC1C[C]([N+](=O)[O-])CCC1CO + [H] (hydrogen atom), 395
C-O: [CH2]C1CCC([N+](=O)[O-])CC1N + [OH] (hydroxyl radical), 403
C-H: NC1CC([N+](=O)[O-])C[CH]C1CO + [H] (hydrogen atom), 415
C-H: NC1[CH]C([N+](=O)[O-])CCC1CO + [H] (hydrogen atom), 418
C-H: NC1CC([N+](=O)[O-])[CH]CC1CO + [H] (hydrogen atom), 418
C-H: NC1CC([N+](=O)[O-])CC[C]1CO + [H] (hydrogen atom), 419
N-H: [NH]C1CC([N+](=O)[O-])CCC1CO + [H] (hydrogen atom), 425
O-H: NC1CC([N+](=O)[O-])CCC1C[O] + [H] (hydrogen atom), 447

CC(=O)c1cccnc1S(C)(=O)=O:

C-S: CC(=O)c1[c]nccc1 + C[S](=O)=O, 295
C-S: CC(=O)c1cccnc1[S](=O)=O + [CH3] (methyl radical), 310
C-C: [CH3] (methyl radical) + CS(=O)(=O)c1ncccc1[C]=O, 359
C-H: [CH2]C(=O)c1cccnc1S(C)(=O)=O + [H] (hydrogen atom), 397
C-C: C[C]=O (acetyl radical) + CS(=O)(=O)c1[c]cccn1, 400
C-H: [CH2]S(=O)(=O)c1ncccc1C(C)=O + [H] (hydrogen atom), 440
C-H: CC(=O)c1cc[c]nc1S(C)(=O)=O + [H] (hydrogen atom), 456
C-H: CC(=O)c1[c]ccnc1S(C)(=O)=O + [H] (hydrogen atom), 473
C-H: CC(=O)c1c[c]cnc1S(C)(=O)=O + [H] (hydrogen atom), 477

CC(c1ccccn1)c1ccc(OC(F)(F)F)c2c1NCCCN2:

C-O: CC(c1ccccn1)c1ccc([O])c2c1NCCCN2 + F[C](F)F, 305
C-C: [CH3] (methyl radical) + FC(F)(F)Oc1ccc([CH]c2ccccn2)c2c1NCCCN2, 319
C-H: C[C](c1ccccn1)c1ccc(OC(F)(F)F)c2c1NCCCN2 + [H] (hydrogen atom), 352
N-H: CC(c1ccccn1)c1ccc(OC(F)(F)F)c2c1NCCC[N]2 + [H] (hydrogen atom), 369
C-C: C[CH]c1ccc(OC(F)(F)F)c2c1NCCCN2 + [c]1ccccn1, 370
N-H: CC(c1ccccn1)c1ccc(OC(F)(F)F)c2c1[N]CCCN2 + [H] (hydrogen atom), 371
C-C: C[CH]c1ccccn1 + FC(F)(F)Oc1cc[c]c2c1NCCCN2, 381
C-H: CC(c1ccccn1)c1ccc(OC(F)(F)F)c2c1NCC[CH]N2 + [H] (hydrogen atom), 386
C-H: CC(c1ccccn1)c1ccc(OC(F)(F)F)c2c1N[CH]CCN2 + [H] (hydrogen atom), 388
C-H: CC(c1ccccn1)c1ccc(OC(F)(F)F)c2c1NC[CH]CN2 + [H] (hydrogen atom), 421
C-H: [CH2]C(c1ccccn1)c1ccc(OC(F)(F)F)c2c1NCCCN2 + [H] (hydrogen atom), 424
C-H: CC(c1ccc[c]n1)c1ccc(OC(F)(F)F)c2c1NCCCN2 + [H] (hydrogen atom), 447
C-O: CC(c1ccccn1)c1cc[c]c2c1NCCCN2 + [O]C(F)(F)F, 467
C-H: CC(c1ccccn1)c1[c]cc(OC(F)(F)F)c2c1NCCCN2 + [H] (hydrogen atom), 467
C-H: CC(c1c[c]ccn1)c1ccc(OC(F)(F)F)c2c1NCCCN2 + [H] (hydrogen atom), 469
C-H: CC(c1[c]cccn1)c1ccc(OC(F)(F)F)c2c1NCCCN2 + [H] (hydrogen atom), 472
C-H: CC(c1cc[c]cn1)c1ccc(OC(F)(F)F)c2c1NCCCN2 + [H] (hydrogen atom), 476
C-H: CC(c1ccccn1)c1c[c]c(OC(F)(F)F)c2c1NCCCN2 + [H] (hydrogen atom), 481
C-F: CC(c1ccccn1)c1ccc(O[C](F)F)c2c1NCCCN2 + [F] (fluorine atom), 534

O=CC(CC1CC1)[N+](=O)[O-]:

C-N: O=C[CH]CC1CC1 + O=[N+][O-], 208
C-C: [CH]=O (formyl radical) + O=[N+]([O-])[CH]CC1CC1, 324
C-C: O=C[CH][N+](=O)[O-] + [CH2]C1CC1, 350
C-H: O=C[C](CC1CC1)[N+](=O)[O-] + [H] (hydrogen atom), 374
C-H: O=[C]C(CC1CC1)[N+](=O)[O-] + [H] (hydrogen atom), 380
C-H: O=CC([CH]C1CC1)[N+](=O)[O-] + [H] (hydrogen atom), 408
C-C: [CH2]C(C=O)[N+](=O)[O-] + [CH]1CC1, 421
C-H: O=CC(C[C]1CC1)[N+](=O)[O-] + [H] (hydrogen atom), 447
C-H: O=CC(CC1[CH]C1)[N+](=O)[O-] + [H] (hydrogen atom), 457

NC1CCCC(S)O1:

C-S: NC1CCC[CH]O1 + [SH] (sulfanyl radical), 303
S-H: NC1CCCC([S])O1 + [H] (hydrogen atom), 369
C-N: [NH2] (amino radical) + SC1CCC[CH]O1, 380
C-H: NC1CCC[C](S)O1 + [H] (hydrogen atom), 387
C-H: N[C]1CCCC(S)O1 + [H] (hydrogen atom), 397
C-H: NC1CC[CH]C(S)O1 + [H] (hydrogen atom), 414
C-H: NC1C[CH]CC(S)O1 + [H] (hydrogen atom), 414
C-H: NC1[CH]CCC(S)O1 + [H] (hydrogen atom), 425
N-H: [NH]C1CCCC(S)O1 + [H] (hydrogen atom), 429

CS(=O)(=O)COC(=O)CC1CC1:

C-S: C[S](=O)=O + [CH2]OC(=O)CC1CC1, 284
C-S: [CH3] (methyl radical) + O=C(CC1CC1)OC[S](=O)=O, 302
C-O: [CH2]S(C)(=O)=O + [O]C(=O)CC1CC1, 369
C-H: CS(=O)(=O)COC(=O)[CH]C1CC1 + [H] (hydrogen atom), 378
C-C: CS(=O)(=O)CO[C]=O + [CH2]C1CC1, 389
C-C: [CH2]C(=O)OCS(C)(=O)=O + [CH]1CC1, 400
C-H: CS(=O)(=O)[CH]OC(=O)CC1CC1 + [H] (hydrogen atom), 417
C-O: CS(=O)(=O)C[O] + O=[C]CC1CC1, 421
C-H: [CH2]S(=O)(=O)COC(=O)CC1CC1 + [H] (hydrogen atom), 438
C-H: CS(=O)(=O)COC(=O)C[C]1CC1 + [H] (hydrogen atom), 448
C-H: CS(=O)(=O)COC(=O)CC1[CH]C1 + [H] (hydrogen atom), 456